**Computed interaction energies of C=C[C@@H](N)C=O and C1CCOC1, H···O (gas phase, molecules kept rigid in the shapes that they have in contact, zero with the same shapes far apart, ±0.1 kcal/mol)**

| distance (Å) | interaction energy (kcal/mol) |
| --- | --- |
| 1.64 | -1.7 |
| 1.84 | -5.0 |
| 2.04 | -5.7 |
| 2.24 | -5.3 |
| 2.44 | -4.6 |
| 2.74 | -3.4 |
| 3.04 | -2.4 |
| 3.54 | -1.3 |
| 4.04 | -0.7 |
| 5.04 | -0.2 |
| 6.04 | -0.1 |
| 8.04 | 0.0 |